Computed effects of one substituent (gas phase, 298.15 K, machine-learned potential, ±0.02 eV):

Bond dissociation enthalpy

substituent: molecule | product | bond dissociation enthalpy (eV)
ethynyl: C#Cc1cc(N)n[nH]1 | C#Cc1[c]c(N)n[nH]1 + [H] | 5.265
formyl: Nc1cc(C=O)[nH]n1 | Nc1[c]c(C=O)[nH]n1 + [H] | 5.248
trifluoromethyl: Nc1cc(C(F)(F)F)[nH]n1 | Nc1[c]c(C(F)(F)F)[nH]n1 + [H] | 5.274
acetamido: CC(=O)Nc1cc(N)n[nH]1 | CC(=O)Nc1[c]c(N)n[nH]1 + [H] | 5.238
acetyl: CC(=O)c1cc(N)n[nH]1 | CC(=O)c1[c]c(N)n[nH]1 + [H] | 5.232
mercapto: Nc1cc(S)[nH]n1 | Nc1[c]c(S)[nH]n1 + [H] | 5.257
H: Nc1cc[nH]n1 | Nc1[c]c[nH]n1 + [H] | 5.239
hydroxy: Nc1cc(O)[nH]n1 | Nc1[c]c(O)[nH]n1 + [H] | 5.247

Hydrogenation of the C=O bond with [H][H]

substituent: molecule | product | reaction enthalpy (eV)
4-methoxyphenyl: COc1ccc(C(=O)C2CC2)cc1 | COc1ccc(C(O)C2CC2)cc1 | -0.393
cyanomethyl: N#CCC(=O)C1CC1 | N#CCC(O)C1CC1 | -0.642
propargyl: C#CCC(=O)C1CC1 | C#CCC(O)C1CC1 | -0.595
aminomethyl: NCC(=O)C1CC1 | NCC(O)C1CC1 | -0.552
2-hydroxyethyl: O=C(CCO)C1CC1 | OCCC(O)C1CC1 | -0.442
cyclobutyl: O=C(C1CCC1)C1CC1 | OC(C1CCC1)C1CC1 | -0.509
propynyl: CC#CC(=O)C1CC1 | CC#CC(O)C1CC1 | -0.516
vinyl: C=CC(=O)C1CC1 | C=CC(O)C1CC1 | -0.464

Proton affinity

substituent: molecule | product | proton affinity (eV)
trifluoromethyl: NC(C[N+](=O)[O-])CC(F)(F)F | [NH3+]C(C[N+](=O)[O-])CC(F)(F)F | 9.097
methoxycarbonyl: COC(=O)CC(N)C[N+](=O)[O-] | COC(=O)CC([NH3+])C[N+](=O)[O-] | 9.602
tert-butyl: CC(C)(C)CC(N)C[N+](=O)[O-] | CC(C)(C)CC([NH3+])C[N+](=O)[O-] | 9.503
dimethylamino: CN(C)CC(N)C[N+](=O)[O-] | CN(C)CC([NH3+])C[N+](=O)[O-] | 9.711
cyclopropyl: NC(CC1CC1)C[N+](=O)[O-] | [NH3+]C(CC1CC1)C[N+](=O)[O-] | 9.540
benzyl: NC(CCc1ccccc1)C[N+](=O)[O-] | [NH3+]C(CCc1ccccc1)C[N+](=O)[O-] | 9.709
aminomethyl: NCCC(N)C[N+](=O)[O-] | NCCC([NH3+])C[N+](=O)[O-] | 9.943
isopropyl: CC(C)CC(N)C[N+](=O)[O-] | CC(C)CC([NH3+])C[N+](=O)[O-] | 9.440